Computed torsional profiles (gas phase, the rest relaxed at each angle, atoms numbered as in the SMILES, hydrogens last, ±0.4 kJ/mol)

O=c1cc(S)oc2ccccc12

| C3-C4-S5-H14 angle (degrees) | torsional energy (kJ/mol) |
| --- | --- |
| -120 | 4.7 |
| -60 | 9.2 |
| 0 | 0.5 |
| 60 | 9.2 |
| 120 | 4.7 |
| 180 | 0.0 |

ClCN1C=CNC=C1

| Cl1-C2-N3-C4 angle (degrees) | torsional energy (kJ/mol) |
| --- | --- |
| -120 | 19.2 |
| -60 | 0.6 |
| 0 | 44.2 |
| 60 | 0.6 |
| 120 | 19.2 |
| 180 | 26.6 |

Clc1ccc(C2=CCCC2)cc1

| C4-C5-C6-C7 angle (degrees) | torsional energy (kJ/mol) |
| --- | --- |
| -120 | 8.0 |
| -60 | 8.0 |
| 0 | 0.9 |
| 60 | 8.0 |
| 120 | 8.0 |
| 180 | 0.9 |

C[C@@](O)(C#N)CC#N

| C1-C2-C6-C7 angle (degrees) | torsional energy (kJ/mol) |
| --- | --- |
| -120 | 22.2 |
| -60 | 0.4 |
| 0 | 14.8 |
| 60 | 0.0 |
| 120 | 24.4 |
| 180 | 5.4 |

O=C1CCC[C@@H]1c1ccco1

| C5-C6-C7-C8 angle (degrees) | torsional energy (kJ/mol) |
| --- | --- |
| -120 | 0.2 |
| -60 | 5.3 |
| 0 | 5.3 |
| 60 | 14.2 |
| 120 | 0.0 |
| 180 | 4.5 |